Vibrations (calculated, gas phase, harmonic):

O=C(O)Cn1cccc1, C6H7NO2:

Vibrational wavenumbers, cm⁻¹: 33, 55, 82, 277, 338, 379, 507, 607, 621, 633, 648, 692, 729, 781, 837, 876, 884, 886, 986, 992, 1082, 1093, 1112, 1157, 1220, 1310, 1312, 1348, 1424, 1436, 1446, 1467, 1548, 1563, 1846, 3072, 3121, 3247, 3254, 3265, 3275, 3773
Zero-point energy: 3.423 eV
Entropy at 298.15 K (vibrations below 60 cm^-1 counted as 60): 376.8 J/(mol K)
Rotational constants (GHz): 4.549, 0.965, 0.962

CC(C)c1cnc(Cl)nc1, C7H9ClN2:

Vibrational wavenumbers, cm⁻¹: 38, 75, 168, 189, 236, 263, 277, 350, 410, 416, 418, 506, 560, 642, 651, 793, 822, 913, 934, 959, 976, 996, 1052, 1082, 1143, 1173, 1202, 1210, 1266, 1285, 1350, 1355, 1407, 1423, 1432, 1440, 1493, 1499, 1511, 1517, 1590, 1629, 3034, 3035, 3038, 3109, 3114, 3121, 3123, 3166, 3169
Zero-point energy: 4.126 eV
Entropy at 298.15 K (vibrations below 60 cm^-1 counted as 60): 404.7 J/(mol K)
Rotational constants (GHz): 3.454, 0.555, 0.532

C[C@@H](CC(=O)Nc1ncncn1)c1ccnc(C(F)(F)F)c1, C13H12F3N5O:

Vibrational wavenumbers, cm⁻¹: 16, 19, 24, 39, 53, 68, 87, 126, 138, 170, 190, 208, 228, 239, 268, 312, 335, 342, 357, 361, 399, 410, 452, 469, 546, 553, 555, 566, 590, 670, 688, 696, 705, 717, 751, 765, 775, 834, 853, 858, 873, 921, 925, 954, 980, 986, 997, 1011, 1013, 1046, 1058, 1104, 1110, 1126, 1140, 1168, 1183, 1190, 1200, 1212, 1229, 1266, 1283, 1294, 1312, 1333, 1351, 1367, 1395, 1404, 1417, 1425, 1448, 1467, 1491, 1504, 1508, 1517, 1532, 1616, 1616, 1619, 1656, 1759, 3040, 3065, 3077, 3117, 3124, 3164, 3179, 3193, 3197, 3197, 3222, 3578
Zero-point energy: 6.856 eV
Entropy at 298.15 K (vibrations below 60 cm^-1 counted as 60): 594.4 J/(mol K)
Rotational constants (GHz): 0.357, 0.286, 0.208

CO[C@@H]1CCN(Cl)C(=O)C1, C6H10ClNO2:

Vibrational wavenumbers, cm⁻¹: 48, 75, 102, 187, 216, 234, 263, 310, 340, 408, 428, 525, 549, 600, 651, 739, 851, 871, 916, 969, 988, 1034, 1077, 1126, 1147, 1164, 1176, 1186, 1220, 1265, 1271, 1325, 1340, 1382, 1387, 1395, 1434, 1465, 1482, 1488, 1507, 1521, 1527, 1762, 3000, 3006, 3057, 3059, 3065, 3075, 3112, 3120, 3135, 3145
Zero-point energy: 4.447 eV
Entropy at 298.15 K (vibrations below 60 cm^-1 counted as 60): 413.5 J/(mol K)
Rotational constants (GHz): 1.923, 0.813, 0.704

N#C[C@@](O)(CC1CCC1)C(N)=O, C8H12N2O2:

Vibrational wavenumbers, cm⁻¹: 44, 75, 90, 97, 138, 163, 194, 215, 322, 338, 382, 399, 420, 450, 492, 506, 535, 593, 604, 643, 721, 774, 783, 800, 876, 916, 941, 958, 988, 998, 1061, 1092, 1112, 1126, 1148, 1198, 1206, 1248, 1260, 1267, 1276, 1284, 1307, 1337, 1372, 1405, 1447, 1478, 1486, 1493, 1520, 1640, 1778, 2282, 3036, 3051, 3053, 3071, 3074, 3090, 3117, 3125, 3137, 3591, 3656, 3720
Zero-point energy: 5.393 eV
Entropy at 298.15 K (vibrations below 60 cm^-1 counted as 60): 455.8 J/(mol K)
Rotational constants (GHz): 1.503, 0.649, 0.577

C#Cc1nc(CCC)ncc1CC, C11H14N2:

Vibrational wavenumbers, cm⁻¹: 22, 54, 70, 86, 117, 135, 148, 218, 245, 245, 306, 311, 348, 380, 408, 476, 514, 556, 595, 657, 661, 698, 740, 756, 780, 795, 834, 885, 908, 957, 972, 986, 1066, 1070, 1094, 1112, 1122, 1175, 1203, 1258, 1278, 1291, 1303, 1327, 1340, 1362, 1389, 1413, 1417, 1420, 1465, 1490, 1494, 1503, 1507, 1507, 1514, 1516, 1582, 1621, 2170, 3035, 3037, 3040, 3048, 3060, 3075, 3091, 3108, 3117, 3121, 3121, 3125, 3153, 3459
Zero-point energy: 6.166 eV
Entropy at 298.15 K (vibrations below 60 cm^-1 counted as 60): 484.2 J/(mol K)
Rotational constants (GHz): 1.630, 0.425, 0.356